**Bond dissociation enthalpies, computed (gas phase, 298.15 K, machine-learned potential, ±2 kJ/mol)**

O=c1ccn(-c2ccco2)cc1

| bond | radicals formed | bond dissociation enthalpy (kJ/mol) |
| --- | --- | --- |
| C-N | O=C1C=C[N]C=C1 + [c]1ccco1 | 400.8 |
| C-H | O=c1[c]cn(-c2ccco2)cc1 + [H] | 485.3 |
| C-H | O=c1c[c]n(-c2ccco2)cc1 + [H] | 468.7 |
| C-H | O=c1ccn(-c2[c]cco2)cc1 + [H] | 504.5 |
| C-H | O=c1ccn(-c2c[c]co2)cc1 + [H] | 503.8 |
| C-H | O=c1ccn(-c2cc[c]o2)cc1 + [H] | 508.5 |

CC(=O)C1CC(=O)N(Cl)C1

| bond | radicals formed | bond dissociation enthalpy (kJ/mol) |
| --- | --- | --- |
| C-C | [CH3] + O=[C]C1CC(=O)N(Cl)C1 | 359.6 |
| C-C | C[C]=O + O=C1C[CH]CN1Cl | 339.0 |
| Cl-N | CC(=O)C1C[N]C(=O)C1 + [Cl] | 264.3 |
| C-H | [CH2]C(=O)C1CC(=O)N(Cl)C1 + [H] | 402.4 |
| C-H | CC(=O)[C]1CC(=O)N(Cl)C1 + [H] | 372.3 |
| C-H | CC(=O)C1[CH]C(=O)N(Cl)C1 + [H] | 399.1 |
| C-H | CC(=O)C1[CH]N(Cl)C(=O)C1 + [H] | 392.9 |